Reaction enthalpies from bond strengths, computed (isolated molecules, 298.15 K, bond dissociation enthalpies in kJ/mol, machine-learned potential, ±2 kJ/mol)

CSCOC(=O)C(N)C#N + F (hydrogen fluoride) → CSCOC(=O)C(N)F + C#N (hydrogen cyanide); broken C-C in CSCOC(=O)C(N)C#N 404.1, F-H in F (hydrogen fluoride) 570.3; formed C-F in CSCOC(=O)C(N)F 410.6, C-H in C#N (hydrogen cyanide) 528.3; ΔH 974.4 - 938.9 = 35.5 kJ/mol

CSCOC(=O)C(N)C1CC1 + O (water) → CO (methanol) + NC(C(=O)OCS)C1CC1; broken C-S in CSCOC(=O)C(N)C1CC1 308.9, O-H in O (water) 496.4; formed C-O in CO (methanol) 384.1, S-H in NC(C(=O)OCS)C1CC1 367.7; ΔH 805.3 - 751.8 = 53.5 kJ/mol

CSCOC(=O)C(N)F + C (methane) → CSCOC(C)=O + NCF; broken C-C in CSCOC(=O)C(N)F 374.6, C-H in C (methane) 438.0; formed C-C in CSCOC(C)=O 393.8, C-H in NCF 416.9; ΔH 812.6 - 810.7 = 1.9 kJ/mol